Calculated conformers of O/N=C(\CCl)CCCl (isolated molecules, atoms numbered as in the SMILES, hydrogens last, machine-learned potential, ±0.004 eV)

conformer  shape                                                                       ΔE (eV)
1          H9-O1-N2-C3 -180°; N2-C3-C4-Cl5 130°; N2-C3-C6-C7 131°; C3-C6-C7-Cl8 -58°   0.000
2          H9-O1-N2-C3 -180°; N2-C3-C4-Cl5 100°; N2-C3-C6-C7 -4°; C3-C6-C7-Cl8 179°    0.023
3          H9-O1-N2-C3 -178°; N2-C3-C4-Cl5 109°; N2-C3-C6-C7 79°; C3-C6-C7-Cl8 63°     0.029
4          H9-O1-N2-C3 -179°; N2-C3-C4-Cl5 127°; N2-C3-C6-C7 -76°; C3-C6-C7-Cl8 -180°  0.055
5          H9-O1-N2-C3 -178°; N2-C3-C4-Cl5 106°; N2-C3-C6-C7 100°; C3-C6-C7-Cl8 177°   0.058